# Conformers (computed, isolated molecules, atoms numbered as in the SMILES, hydrogens last, ±0.004 eV)

## CO[C@H](N)c1cc(C(=O)O)c(S(C)(=O)=O)c(NO)c1NN

conformer: shape, energy above the lowest (eV)
- 1: C1-O2-C3-N4 -158°; O2-C3-N4-H26 -65°; O2-C3-C5-C6 12°; C6-C7-C8-O9 -111°; C7-C8-O10-H29 -177°; hydrogen bond N17-H···O15 1.88 Å; hydrogen bond N20-H···N4 2.16 Å, 0.000
- 2: C1-O2-C3-N4 -67°; O2-C3-N4-H26 -70°; O2-C3-C5-C6 32°; C6-C7-C8-O9 -129°; C7-C8-O10-H29 -177°; hydrogen bond N17-H···O14 2.13 Å; hydrogen bond O18-H···O14 2.15 Å, 0.007
- 3: C1-O2-C3-N4 -65°; O2-C3-N4-H26 -158°; O2-C3-C5-C6 -122°; C6-C7-C8-O9 -120°; C7-C8-O10-H29 -177°; hydrogen bond O18-H···O14 1.92 Å; hydrogen bond N20-H···N4 2.25 Å, 0.016
- 4: C1-O2-C3-N4 -166°; O2-C3-N4-H26 71°; O2-C3-C5-C6 -112°; C6-C7-C8-O9 -120°; C7-C8-O10-H29 -177°; hydrogen bond N17-H···O14 1.88 Å; hydrogen bond N21-H···N4 2.12 Å, 0.119
- 5: C1-O2-C3-N4 -168°; O2-C3-N4-H26 -61°; O2-C3-C5-C6 -114°; C6-C7-C8-O9 -110°; C7-C8-O10-H29 -178°; hydrogen bond O18-H···O15 1.89 Å; hydrogen bond N21-H···O2 2.26 Å, 0.177

## CO[C@H](N)c1cc(O)c(Oc2cc([C@@H](C)F)co2)cc1NO

- 1: C1-O2-C3-N4 -158°; O2-C3-N4-H27 53°; O2-C3-C5-C6 12°; C6-C7-O8-H30 -178°; C7-C9-O10-C11 -157°; hydrogen bond N21-H···N4 2.25 Å, 0.000
- 2: C1-O2-C3-N4 -158°; O2-C3-N4-H27 53°; O2-C3-C5-C6 11°; C6-C7-O8-H30 178°; C7-C9-O10-C11 -118°; hydrogen bond N21-H···N4 2.24 Å, 0.006
- 3: C1-O2-C3-N4 -158°; O2-C3-N4-H27 53°; O2-C3-C5-C6 12°; C6-C7-O8-H30 177°; C7-C9-O10-C11 -121°; hydrogen bond N21-H···N4 2.25 Å, 0.013
- 4: C1-O2-C3-N4 -160°; O2-C3-N4-H27 52°; O2-C3-C5-C6 18°; C6-C7-O8-H30 -179°; C7-C9-O10-C11 -163°; hydrogen bond O22-H···N4 1.96 Å, 0.026
- 5: C1-O2-C3-N4 -169°; O2-C3-N4-H27 52°; O2-C3-C5-C6 -126°; C6-C7-O8-H30 178°; C7-C9-O10-C11 -111°; hydrogen bond N21-H···O2 2.09 Å, 0.036

## CO[C@H](N)c1cc[nH]c1Cl

- 1: C1-O2-C3-N4 -170°; O2-C3-N4-H15 50°; O2-C3-C5-C6 46°, 0.000
- 2: C1-O2-C3-N4 -172°; O2-C3-N4-H15 51°; O2-C3-C5-C6 -127°, 0.044
- 3: C1-O2-C3-N4 -65°; O2-C3-N4-H15 -80°; O2-C3-C5-C6 30°, 0.069
- 4: C1-O2-C3-N4 68°; O2-C3-N4-H15 -175°; O2-C3-C5-C6 94°, 0.078
- 5: C1-O2-C3-N4 -173°; O2-C3-N4-H15 -175°; O2-C3-C5-C6 67°, 0.087

19
CO[C@H](N)c1cc[nH]c1Cl conformer 1, 0.000 eV
C -0.227 -2.166 1.036
O 0.767 -1.205 1.325
C 1.163 -0.464 0.171
N 2.324 0.318 0.476
C 0.047 0.412 -0.303
C -0.781 1.250 0.502
C -1.666 1.889 -0.327
N -1.414 1.475 -1.611
C -0.383 0.582 -1.592
Cl 0.179 -0.123 -3.041
H 0.119 -2.871 0.273
H -0.424 -2.707 1.958
H -1.149 -1.696 0.687
H 1.425 -1.177 -0.619
H 3.021 -0.269 0.915
H 2.082 1.052 1.130
H -0.732 1.344 1.573
H -2.451 2.591 -0.116
H -1.899 1.766 -2.439

19
CO[C@H](N)c1cc[nH]c1Cl conformer 2, 0.044 eV
C -0.646 -2.059 -1.040
O -1.463 -0.917 -0.904
C -1.223 -0.207 0.310
N -2.207 0.822 0.466
C 0.164 0.362 0.360
C 1.125 0.176 1.394
C 2.260 0.865 1.053
N 2.032 1.466 -0.158
C 0.770 1.162 -0.577
Cl 0.193 1.774 -2.063
H -0.765 -2.733 -0.184
H -0.963 -2.572 -1.943
H 0.410 -1.791 -1.128
H -1.331 -0.915 1.140
H -3.129 0.424 0.345
H -2.083 1.526 -0.250
H 0.979 -0.400 2.291
H 3.200 0.978 1.560
H 2.675 2.039 -0.672

19
CO[C@H](N)c1cc[nH]c1Cl conformer 3, 0.069 eV
C -2.576 1.479 -0.203
O -1.440 0.867 0.378
C -0.603 0.264 -0.576
N -1.295 -0.844 -1.221
C 0.649 -0.126 0.145
C 0.791 -0.487 1.517
C 2.100 -0.837 1.726
N 2.769 -0.707 0.535
C 1.890 -0.275 -0.415
Cl 2.404 -0.017 -2.025
H -3.121 1.955 0.606
H -2.272 2.240 -0.929
H -3.208 0.746 -0.702
H -0.363 0.983 -1.368
H -1.260 -1.660 -0.622
H -0.826 -1.085 -2.085
H 0.008 -0.462 2.254
H 2.613 -1.157 2.614
H 3.743 -0.876 0.374

19
CO[C@H](N)c1cc[nH]c1Cl conformer 4, 0.078 eV
C -1.507 0.422 1.715
O -1.891 0.689 0.378
C -1.191 -0.059 -0.597
N -1.567 -1.459 -0.485
C 0.298 0.061 -0.496
C 1.209 -0.794 0.195
C 2.470 -0.277 0.044
N 2.369 0.865 -0.711
C 1.061 1.065 -1.036
Cl 0.598 2.410 -1.978
H -0.497 0.788 1.915
H -2.213 0.956 2.345
H -1.552 -0.644 1.936
H -1.517 0.404 -1.532
H -1.018 -2.024 -1.118
H -2.542 -1.566 -0.730
H 0.945 -1.682 0.742
H 3.422 -0.617 0.408
H 3.123 1.462 -0.996